Calculated geometry and vibrations (isolated molecules, Å, at the energy minimum):

**C1C[C@H]2C[C@@H]3CCOCC[C@H]3CC[C@H]2CN1, C14H25NO**

41
C14H25NO
C 0.9837 -0.7581 -2.4612
H 0.8840 0.5581 -0.8033
O 3.3325 -1.5085 -2.1591
H -3.5935 2.5012 0.6781
H -1.3410 0.2362 -2.0774
H 2.7418 0.4616 -2.2476
C 2.0209 -2.3366 -0.2654
H -2.0726 0.6333 3.4052
H 1.7716 -3.0916 -1.0129
C -1.7952 0.4871 -0.0183
H -1.4965 -1.2777 -1.2174
C -1.0791 -0.2683 -1.1426
H 2.0410 -0.4018 1.4690
H -3.3597 0.5995 2.1865
H -2.0761 2.2665 -1.1965
H -2.6042 2.8354 2.8826
C -1.7050 2.0044 -0.2031
H -1.6223 -0.9630 1.5688
H 0.9370 -1.5664 2.1601
H 0.4674 -0.1170 -3.1813
H 4.1595 -2.2228 -0.4886
H 2.6873 -0.4860 -3.7404
C 3.2829 -1.6334 -0.7515
C 0.4491 -0.4133 -1.0673
H 2.2564 -2.8799 0.6540
C 0.8148 -1.4378 0.0327
H -2.4021 3.8083 0.7601
H 0.1538 0.5600 2.8249
H -0.0435 -2.1115 0.1203
C -2.5289 2.7297 0.8503
H -0.6689 2.3433 -0.1476
H 3.3929 -0.6448 -0.2868
C 1.0165 -0.7808 1.4029
C 2.4734 -0.5160 -2.6731
H 0.7393 -1.7882 -2.7336
N -2.0982 2.3151 2.1795
C -2.3116 0.8861 2.3715
C -1.4070 0.1014 1.4217
C 0.0661 0.3601 1.7548
H -2.8590 0.2365 -0.1196
H 0.3922 1.2796 1.2717

Vibrational wavenumbers, cm⁻¹: 50, 77, 129, 146, 178, 209, 225, 261, 283, 301, 314, 334, 362, 375, 415, 422, 444, 459, 486, 542, 558, 568, 642, 653, 737, 779, 813, 833, 843, 850, 888, 903, 918, 934, 955, 973, 974, 992, 1010, 1019, 1042, 1059, 1069, 1074, 1085, 1107, 1117, 1124, 1143, 1152, 1165, 1184, 1186, 1194, 1205, 1210, 1248, 1253, 1267, 1279, 1289, 1297, 1308, 1318, 1336, 1339, 1349, 1351, 1357, 1363, 1372, 1383, 1387, 1392, 1397, 1406, 1409, 1417, 1419, 1428, 1431, 1471, 1482, 1486, 1488, 1492, 1497, 1498, 1504, 1507, 1508, 1515, 2925, 2927, 2965, 2981, 2983, 2998, 3004, 3008, 3010, 3014, 3022, 3029, 3036, 3045, 3047, 3050, 3069, 3072, 3078, 3079, 3084, 3093, 3096, 3102, 3539
Zero-point energy: 10.382 eV
Entropy at 298.15 K (vibrations below 60 cm^-1 counted as 60): 479.9 J/(mol K)
Rotational constants (GHz): 1.173, 0.306, 0.272

**c1nnc2cc(NC[C@H]3COC[C@H]4[C@H]5NCN[C@@]345)ccc2n1, C15H18N6O**

40
C15H18N6O
H 1.0419 1.0867 3.1196
C 0.3057 1.1599 -3.6534
H 0.2166 2.0549 -4.2521
C -1.4035 0.0925 2.5439
H 1.9529 -1.9130 0.1435
H 1.8864 0.9958 -0.1227
C 1.0807 -0.0293 -1.6619
C 0.9609 1.1556 -2.4598
C 0.3065 -0.9850 1.1955
H -1.4823 2.7507 2.8357
H 2.4278 -0.6853 1.3045
H 0.7162 3.3167 2.6465
N 1.8046 0.0634 -0.4960
C 0.3360 2.6140 1.9082
H -2.1726 1.0816 0.7418
N 0.8344 1.2617 2.1456
H 1.4157 2.0663 -2.0900
N -1.1261 2.5701 1.9066
H -0.4156 -1.4437 0.5172
H -0.5041 -2.5153 2.5567
N -0.9355 -0.0682 -5.3102
O 0.3228 -1.0061 3.7167
C 1.6887 -0.9334 0.5456
H -1.5938 -0.7851 4.4995
H -1.9636 -0.7493 2.1490
H -0.5701 0.6565 4.4905
H 1.2562 -2.3865 2.6073
C -1.4351 -1.2426 -5.6329
C -0.8766 -0.2119 3.9093
C -0.1684 -1.2111 -3.3526
C 0.3336 -1.8130 2.5330
H 0.5659 -2.1272 -1.5645
N -0.7279 -2.3774 -3.7739
H 0.6620 2.9397 0.9183
N -1.3606 -2.3903 -4.9147
C -0.2806 -0.0397 -4.1346
C 0.5121 -1.2003 -2.1157
H -1.9704 -1.3280 -6.5676
C -0.1945 0.3655 1.6358
C -1.4464 1.2101 1.5324

Vibrational wavenumbers, cm⁻¹: 18, 34, 40, 84, 98, 139, 164, 173, 178, 225, 237, 262, 306, 314, 336, 392, 410, 425, 456, 464, 475, 535, 538, 554, 558, 575, 587, 627, 649, 678, 685, 709, 733, 756, 797, 800, 803, 827, 847, 853, 864, 870, 889, 912, 931, 949, 968, 977, 982, 985, 989, 1030, 1043, 1048, 1052, 1074, 1082, 1109, 1114, 1137, 1154, 1156, 1165, 1185, 1230, 1240, 1251, 1264, 1268, 1280, 1282, 1294, 1301, 1308, 1330, 1342, 1350, 1370, 1389, 1397, 1408, 1415, 1421, 1441, 1445, 1461, 1479, 1495, 1505, 1508, 1520, 1520, 1539, 1560, 1607, 1672, 3018, 3032, 3042, 3053, 3061, 3095, 3103, 3116, 3117, 3119, 3170, 3170, 3207, 3209, 3211, 3528, 3537, 3595
Zero-point energy: 9.006 eV
Entropy at 298.15 K (vibrations below 60 cm^-1 counted as 60): 551.8 J/(mol K)
Rotational constants (GHz): 0.612, 0.157, 0.146

**O=S(=O)(Nc1cccc2ncc3ccccc3c12)c1ccccc1, C19H14N2O2S**

38
C19H14N2O2S
H 1.0771 -4.0003 3.7814
H -0.6818 2.1659 3.4308
C 2.3125 -3.5182 0.6678
H 0.5122 2.6318 -0.6604
C 0.1064 0.4357 2.4764
H 1.8074 0.8576 -1.6026
N 1.2417 0.1969 -1.0855
C 0.6902 -0.1442 1.3194
H 0.0040 -2.0445 4.6062
C -2.1585 0.9250 -1.6284
H -3.5021 3.6659 -3.0978
C -1.6907 2.7056 -3.7279
C -0.0775 2.5968 1.4112
C 2.0121 -4.1858 1.8633
C 0.4253 2.0315 0.2363
N -0.1412 -0.2599 3.6467
H -3.9168 2.0855 -1.2421
H 2.8751 -4.0257 -0.1031
C -3.0448 1.9686 -1.8691
S 0.1249 -0.4862 -2.1025
H -2.3242 0.2199 -0.8269
C 1.1606 -1.5200 1.4249
C 1.3112 -3.5205 2.8401
C -2.8093 2.8573 -2.9128
H 2.3350 -5.2058 2.0141
H 0.0663 1.5199 -4.1296
H -1.5182 3.3903 -4.5456
C -0.7981 1.6665 -3.4976
O -0.5429 -1.4982 -1.3574
O 0.8491 -0.7680 -3.2982
H -0.3474 3.6424 1.4375
C -1.0420 0.7869 -2.4465
C 0.2174 -1.5010 3.6906
C 0.7862 0.6981 0.1786
C -0.2602 1.7932 2.5090
C 0.8947 -2.1925 2.6366
C 1.8982 -2.2222 0.4469
H 2.1482 -1.7483 -0.4837

Vibrational wavenumbers, cm⁻¹: 17, 32, 40, 54, 75, 108, 115, 186, 203, 207, 232, 260, 281, 304, 321, 390, 403, 407, 419, 433, 459, 484, 496, 510, 523, 545, 557, 559, 580, 608, 621, 647, 661, 701, 704, 730, 738, 743, 767, 770, 789, 813, 839, 865, 879, 889, 897, 926, 950, 959, 986, 993, 998, 1014, 1014, 1016, 1016, 1021, 1045, 1066, 1099, 1110, 1118, 1153, 1166, 1176, 1185, 1196, 1209, 1221, 1245, 1274, 1276, 1309, 1326, 1332, 1346, 1369, 1376, 1423, 1427, 1446, 1480, 1481, 1490, 1516, 1525, 1570, 1619, 1631, 1636, 1639, 1649, 1663, 3137, 3174, 3177, 3187, 3191, 3197, 3200, 3204, 3207, 3211, 3216, 3216, 3276, 3550
Zero-point energy: 7.916 eV
Entropy at 298.15 K (vibrations below 60 cm^-1 counted as 60): 574.7 J/(mol K)
Rotational constants (GHz): 0.430, 0.180, 0.142

**C#Cc1csc(Sc2ccc(NCC(C)C)cc2)c1O, C16H17NOS2**

37
C16H17NOS2
H 1.7833 2.3867 4.4623
C 0.7946 3.9149 2.3528
C -0.4442 -0.0489 0.6250
H 0.0222 4.1888 1.6335
H 0.6171 -3.6968 1.2926
H 0.3251 -2.1421 3.1721
C 0.1662 -1.7938 2.1591
C -1.0765 -0.1810 -6.8064
H -0.6991 2.2270 3.8628
C 0.9303 2.4033 2.4740
C -1.2027 -0.8980 -5.8441
H 1.7311 4.3681 2.0304
C 2.0274 2.0268 3.4598
C -0.2296 -0.4670 1.9436
H 2.1687 0.9470 3.5080
H -1.1914 2.1141 2.1900
C -0.4155 1.8084 2.8946
H 1.1933 1.9946 1.4947
H -0.0372 0.0241 3.8815
C -0.2643 -2.0308 -3.8030
C 0.3303 -2.6714 1.1005
C -0.2637 -0.9264 -0.4368
S -2.3032 -3.2899 -2.8989
H -0.4321 -0.5778 -1.4473
C -2.4933 -2.3622 -4.3136
H 1.5220 -1.8596 -3.2693
C -1.3338 -1.7363 -4.7036
C 0.1218 -2.2420 -0.2092
H -3.4452 -2.3092 -4.8140
H -0.7506 0.9656 0.4164
O 0.9637 -1.5109 -3.9787
H 2.9790 2.4706 3.1691
C -0.6366 -2.8587 -2.7726
H 0.5263 4.3538 3.3162
N -0.4517 0.3653 3.0309
H -0.9627 0.4486 -7.6533
S 0.4310 -3.4050 -1.5192

Vibrational wavenumbers, cm⁻¹: 7, 22, 30, 39, 51, 64, 96, 115, 128, 173, 202, 212, 222, 230, 257, 285, 310, 312, 342, 365, 391, 402, 410, 420, 426, 455, 474, 495, 521, 532, 536, 550, 586, 615, 641, 661, 664, 670, 716, 722, 784, 812, 822, 830, 832, 866, 890, 918, 932, 948, 960, 968, 978, 1022, 1024, 1098, 1121, 1134, 1161, 1163, 1181, 1203, 1207, 1215, 1272, 1280, 1295, 1322, 1333, 1354, 1381, 1398, 1409, 1424, 1436, 1452, 1492, 1497, 1504, 1506, 1510, 1518, 1519, 1544, 1592, 1624, 1652, 2171, 3022, 3026, 3032, 3040, 3079, 3095, 3101, 3111, 3114, 3166, 3180, 3187, 3205, 3252, 3464, 3610, 3706
Zero-point energy: 7.953 eV
Entropy at 298.15 K (vibrations below 60 cm^-1 counted as 60): 619.0 J/(mol K)
Rotational constants (GHz): 0.485, 0.131, 0.116

**NC(=O)OC(=O)[C@H]1CCCC[C@H]1CCc1nnn[nH]1, C11H17N5O3**

36
C11H17N5O3
H -0.2756 -1.3431 -0.5488
H -2.6219 1.8051 -1.9360
C -0.7968 -0.6021 2.0871
N 2.5712 -3.2786 -1.8399
N -2.2420 1.4009 -2.7759
H -1.7151 -0.5634 1.4916
H -1.7653 0.0915 3.8871
C 1.8703 -1.1559 -0.7083
C -0.7833 1.3457 -0.3543
H 0.6219 -2.3041 0.5984
H -0.0180 0.2541 3.8926
C 1.9338 -2.1277 -1.8307
C -1.0341 1.7966 2.7855
H -1.9843 1.9250 2.2681
H 1.0472 2.1700 2.4113
H -1.0343 2.4816 3.6342
C -0.9093 0.3569 3.2662
H 1.2329 1.4330 0.1660
C 0.3017 1.1918 0.6803
H -0.0280 3.1778 1.4598
N 1.5512 -3.0720 -3.7594
N 1.3022 -1.9885 -3.0053
C 0.4002 -0.2672 1.1993
O -0.3112 0.9228 -1.5762
O -1.8935 1.7696 -0.1775
C 0.5916 -1.3255 0.1157
H 1.2943 -0.2739 1.8340
C 0.1110 2.1676 1.8473
H -0.6953 -1.6295 2.4408
C -1.0592 0.7840 -2.7382
O -0.5598 0.1429 -3.6301
H 1.9331 -0.1485 -1.1166
H -2.7977 1.2546 -3.5977
N 2.3118 -3.8369 -3.0529
H 0.7077 -1.2341 -3.3402
H 2.7427 -1.3202 -0.0771

Vibrational wavenumbers, cm⁻¹: 26, 49, 59, 70, 92, 102, 120, 135, 148, 168, 223, 233, 269, 295, 339, 345, 357, 399, 428, 440, 446, 463, 506, 554, 589, 658, 698, 709, 730, 764, 776, 778, 785, 818, 839, 849, 869, 879, 909, 918, 952, 997, 1008, 1013, 1047, 1064, 1076, 1088, 1097, 1110, 1114, 1120, 1122, 1128, 1162, 1177, 1202, 1218, 1266, 1275, 1289, 1300, 1310, 1324, 1338, 1351, 1366, 1373, 1387, 1390, 1396, 1404, 1419, 1428, 1477, 1486, 1489, 1493, 1497, 1505, 1510, 1604, 1606, 1798, 1828, 3002, 3016, 3023, 3033, 3040, 3054, 3068, 3073, 3074, 3082, 3083, 3083, 3108, 3125, 3454, 3558, 3721
Zero-point energy: 8.123 eV
Entropy at 298.15 K (vibrations below 60 cm^-1 counted as 60): 557.4 J/(mol K)
Rotational constants (GHz): 0.578, 0.257, 0.193

**NC(=O)OC(=O)[C@H]1CCCC[C@@H]1CCc1nnn[nH]1, C11H17N5O3**

36
C11H17N5O3
C -1.9453 1.0785 -1.1384
H -3.6073 -0.2794 -1.2558
C -2.7174 -0.0311 -1.8417
H -2.1471 -2.0684 -0.0203
C -0.6797 1.6671 0.9481
H -2.5768 1.9582 -1.0019
O 0.4151 2.0949 0.2105
N 2.8645 -0.5275 0.5782
H 0.4062 -0.2572 1.9673
C -1.3150 -1.7504 -0.6581
O -0.9263 2.1306 2.0214
C -1.4304 0.5915 0.2196
C 1.4342 2.6719 0.9532
H -0.8135 -1.5054 2.0186
H -2.2791 0.3427 0.8617
H 1.4617 -2.4198 2.3119
C 0.0073 -1.1120 1.4141
C -0.5363 -0.6514 0.0611
H -0.6728 -2.6196 -0.8043
C 2.2524 -1.7172 0.4792
N 2.8242 -2.3916 -0.4957
N 3.8004 -1.5818 -0.9882
H -1.0931 1.3784 -1.7524
C 1.1054 -2.1716 1.3111
C -1.8542 -1.2762 -2.0030
N 3.8286 -0.4589 -0.3568
H 0.7365 -3.0932 0.8663
H 2.6521 0.2851 1.1505
H 2.3443 4.4687 1.0816
H -3.0652 0.3209 -2.8133
H 0.9586 4.4224 0.0295
N 1.5921 3.9637 0.6538
H -1.0142 -1.0508 -2.6658
H 0.3054 -0.3599 -0.5764
O 2.1109 2.0228 1.7114
H -2.4263 -2.0742 -2.4771

Vibrational wavenumbers, cm⁻¹: 24, 34, 40, 61, 82, 98, 119, 138, 142, 183, 190, 214, 228, 263, 305, 317, 349, 356, 388, 429, 482, 501, 525, 543, 570, 604, 664, 684, 698, 730, 734, 754, 801, 814, 833, 868, 881, 896, 935, 947, 957, 973, 997, 1007, 1028, 1071, 1074, 1082, 1097, 1103, 1114, 1119, 1126, 1133, 1157, 1200, 1218, 1229, 1251, 1274, 1281, 1300, 1324, 1332, 1343, 1364, 1370, 1377, 1384, 1388, 1395, 1404, 1406, 1422, 1465, 1489, 1493, 1494, 1497, 1502, 1509, 1603, 1627, 1804, 1845, 3008, 3023, 3025, 3030, 3032, 3036, 3055, 3059, 3073, 3082, 3083, 3085, 3091, 3123, 3467, 3628, 3767
Zero-point energy: 8.103 eV
Entropy at 298.15 K (vibrations below 60 cm^-1 counted as 60): 565.4 J/(mol K)
Rotational constants (GHz): 0.416, 0.367, 0.240